**Interaction energies (calculated, gas phase, molecules kept rigid in the shapes that they have in contact, zero with the same shapes far apart, from a machine-learned potential, ±0.1 kcal/mol)**

O=[N+]([O-])CO and fluorobenzene (Fc1ccccc1), H···C:

distance (Å)	interaction energy (kcal/mol)
2.07	-3.4
2.27	-5.5
2.47	-5.9
2.67	-5.7
2.87	-5.1
3.17	-4.0
3.47	-3.1
3.97	-2.0
4.47	-1.3
5.47	-0.6
6.47	-0.3
8.47	-0.1

CC(C)(C)CS and methanethiol (CS), S···S:

distance (Å)	interaction energy (kcal/mol)
3.34	-2.4
3.54	-3.7
3.74	-4.0
3.94	-3.8
4.14	-3.4
4.44	-2.7
4.74	-2.1
5.24	-1.3
5.74	-0.8
6.74	-0.4
7.74	-0.2
9.74	-0.1

acetylene (C#C) and chloromethane (CCl), C···Cl:

distance (Å)	interaction energy (kcal/mol)
3.21	-0.9
3.41	-2.1
3.61	-2.3
3.81	-2.2
4.01	-1.9
4.31	-1.5
4.61	-1.1
5.11	-0.6
5.61	-0.4
6.61	-0.2
7.61	-0.1
9.61	0.0

OCB(O)O and uracil (O=c1cc[nH]c(=O)[nH]1), H···O:

distance (Å)	interaction energy (kcal/mol)
1.38	-3.4
1.58	-13.4
1.78	-15.5
1.98	-14.4
2.18	-12.3
2.48	-9.1
2.78	-6.6
3.28	-3.9
3.78	-2.4
4.78	-1.0
5.78	-0.5
7.78	-0.2

CC(=N)B(O)O and pyridine (c1ccncc1), H···N:

distance (Å)	interaction energy (kcal/mol)
1.41	-2.1
1.61	-9.1
1.81	-10.6
2.01	-9.8
2.21	-8.3
2.51	-5.9
2.81	-4.0
3.31	-2.0
3.81	-1.0
4.81	-0.3
5.81	0.0
7.81	0.0

C=C[C@@H]1CS1 and fluorobenzene (Fc1ccccc1), S···C:

distance (Å)	interaction energy (kcal/mol)
3.46	-2.2
3.66	-3.9
3.86	-4.3
4.06	-4.0
4.26	-3.6
4.56	-2.8
4.86	-2.1
5.36	-1.3
5.86	-0.8
6.86	-0.4
7.86	-0.2
9.86	-0.1